Electron affinities of radicals (computed, isolated molecules, 298.15 K, from a machine-learned potential, ±0.8 kcal/mol):

radical: anion, electron affinity (kcal/mol)
- [C]#CC(=C(CCC(Br)N1CCC1)c1nnco1)c1nnc(SC)s1: [C-]#CC(=C(CCC(Br)N1CCC1)c1nnco1)c1nnc(SC)s1, 92.5
- [C]#CC(=NO)n1nnc(C(C)C(N(C)CF)P(C)C)c1C#N: [C-]#CC(=NO)n1nnc(C(C)C(N(C)CF)P(C)C)c1C#N, 97.7
- C#CC(=N[O])n1nnc(C(C)C(N(C)CF)P(C)C)c1C#N: C#CC(=N[O-])n1nnc(C(C)C(N(C)CF)P(C)C)c1C#N, 76.0
- [C]#CC(=O)C(C)C1(N(C)c2nnsc2C(C)=O)NCCC1[N+](=O)[O-]: [C-]#CC(=O)C(C)C1(N(C)c2nnsc2C(C)=O)NCCC1[N+](=O)[O-], 98.8
- C#CC(=O)[C](C)C1(N(C)c2nnsc2C(C)=O)NCCC1[N+](=O)[O-]: C#CC(=O)[C-](C)C1(N(C)c2nnsc2C(C)=O)NCCC1[N+](=O)[O-], 67.0
- C#CC(=O)C(C)C1(N(C)c2nnsc2C([CH2])=O)NCCC1[N+](=O)[O-]: C#CC(=O)C(C)C1(N(C)c2nnsc2C([CH2-])=O)NCCC1[N+](=O)[O-], 77.2